Computed tautomers (gas phase, 298.15 K, machine-learned potential, ±2 kJ/mol)

{"tautomer_a": "COC(=O)C1CC(=CO)CC=C1O", "tautomer_b": "COC(=O)C1CC(C=O)CCC1=O", "delta_h_a_to_b_kj_per_mol": -65.7, "delta_g_a_to_b_kj_per_mol": -64.6}
{"tautomer_a": "COC(O)=C1CC(C=O)CC=C1O", "tautomer_b": "COC(=O)C1CC(C=O)CCC1=O", "delta_h_a_to_b_kj_per_mol": -113.3, "delta_g_a_to_b_kj_per_mol": -110.9}
{"tautomer_a": "COC(=O)C1CC(C=O)CC=C1O", "tautomer_b": "COC(=O)C1CC(C=O)CCC1=O", "delta_h_a_to_b_kj_per_mol": -34.5, "delta_g_a_to_b_kj_per_mol": -33.1}
{"tautomer_a": "COC(=O)C1CC(=CO)CCC1=O", "tautomer_b": "COC(=O)C1CC(C=O)CCC1=O", "delta_h_a_to_b_kj_per_mol": -21.3, "delta_g_a_to_b_kj_per_mol": -22.5}
{"tautomer_a": "Cc1ccc(C=C(O)c2ccco2)cc1", "tautomer_b": "Cc1ccc(CC(=O)c2ccco2)cc1", "delta_h_a_to_b_kj_per_mol": -29.3, "delta_g_a_to_b_kj_per_mol": -29.5}